Reaction energies (calculated, gas phase, 298.15 K, machine-learned potential, ±0.8 kcal/mol)

reaction: type, reaction enthalpy (kcal/mol)
C=CCCC(C)C(=O)O → C=CCCCC + O=C=O: loss of carbon dioxide, -5.2
C=CCCC(C)C(=O)O + CO → C=CCCC(C)C(=O)OC + O: esterification with methanol, -5.0
C=CCCC(C)C(=O)O + C=CC=C → CC(CCC1CC=CCC1)C(=O)O: Diels-Alder reaction with 1,3-butadiene, -39.1
C=CCCC(C)C(=O)O + Cl → CC(CCCCCl)C(=O)O: addition of hydrogen chloride to the C=C bond, -14.5
C=CCCC(C)C(=O)O + Br → CC(CCCCBr)C(=O)O: addition of hydrogen bromide to the C=C bond, -17.0
C=CCCC(C)C(=O)O + BrBr → CC(CCC(Br)CBr)C(=O)O: addition of bromine to the C=C bond, -29.7
C=CCCC(C)C(=O)O + ClCl → C=CCCC(C)(Cl)C(=O)O + Cl: chlorination of a saturated carbon, -27.4
C=CCCC(C)C(=O)O + [H][H] → CCCCC(C)C(=O)O: hydrogenation of the C=C bond, -29.9
C=CC(OC=Cc1ccco1)c1ccco1 + ClCl → C=CC(Cl)(OC=Cc1ccco1)c1ccco1 + Cl: chlorination of a saturated carbon, -29.4
C=CC(OC=Cc1ccco1)c1ccco1 + O → C=CC(OC(O)Cc1ccco1)c1ccco1: addition of water to the C=C bond, -13.7
C=CC(OC=Cc1ccco1)c1ccco1 + BrBr → BrCC(Br)C(OC=Cc1ccco1)c1ccco1: addition of bromine to the C=C bond, -27.5
C=CC(OC=Cc1ccco1)c1ccco1 + O → OCCC(OC=Cc1ccco1)c1ccco1: addition of water to the C=C bond, -8.8
C=CC(OC=Cc1ccco1)c1ccco1 + ClCl → C=CC(OC=Cc1ccco1)c1cc(Cl)co1 + Cl: chlorination of the aromatic ring, -25.3
C=CC(OC=Cc1ccco1)c1ccco1 + BrBr → C=CC(OC(Br)C(Br)c1ccco1)c1ccco1: addition of bromine to the C=C bond, -24.5
C=CC(OC=Cc1ccco1)c1ccco1 + O[N+](=O)[O-] → C=CC(OC=Cc1occc1[N+](=O)[O-])c1ccco1 + O: nitration of the aromatic ring with nitric acid, -29.2
C=CC(OC=Cc1ccco1)c1ccco1 + Cl → CC(Cl)C(OC=Cc1ccco1)c1ccco1: addition of hydrogen chloride to the C=C bond, -17.4
O=[N+]([O-])c1cccnc1S + O[N+](=O)[O-] → O=[N+]([O-])c1cnc(S)c([N+](=O)[O-])c1 + O: nitration of the aromatic ring with nitric acid, -25.7
O=[N+]([O-])c1cccnc1S + ClCl → O=[N+]([O-])c1ccc(Cl)nc1S + Cl: chlorination of the aromatic ring, -29.8
O=[N+]([O-])c1cccnc1S + ClCl → O=[N+]([O-])c1c(Cl)ccnc1S + Cl: chlorination of the aromatic ring, -21.7
O=[N+]([O-])c1cccnc1S + 3 [H][H] → Nc1cccnc1S + 2 O: reduction of the nitro group with hydrogen, -113.6
O=[N+]([O-])c1cccnc1S + O[N+](=O)[O-] → O=[N+]([O-])c1ccnc(S)c1[N+](=O)[O-] + O: nitration of the aromatic ring with nitric acid, -17.1
OC(Cl)COCc1nnc2c(n1)CCC2 → OC=COCc1nnc2c(n1)CCC2 + Cl: loss of hydrogen chloride, 15.3
OC(Cl)COCc1nnc2c(n1)CCC2 + ClCl → OC(Cl)COC(Cl)c1nnc2c(n1)CCC2 + Cl: chlorination of a saturated carbon, -27.1
OC(Cl)COCc1nnc2c(n1)CCC2 + O → OC(O)COCc1nnc2c(n1)CCC2 + Cl: exchange of chlorine for hydroxyl, 1.9
OC(Cl)COCc1nnc2c(n1)CCC2 + C → CCOCc1nnc2c(n1)CCC2 + OCCl: exchange of groups with methane, 10.9
OC(Cl)COCc1nnc2c(n1)CCC2 → ClC=COCc1nnc2c(n1)CCC2 + O: loss of water, 16.7
OC(Cl)COCc1nnc2c(n1)CCC2 + C → CC(O)Cl + COCc1nnc2c(n1)CCC2: exchange of groups with methane, 8.7
OC(Cl)COCc1nnc2c(n1)CCC2 + ClCl → OC(Cl)C(Cl)OCc1nnc2c(n1)CCC2 + Cl: chlorination of a saturated carbon, -29.7
OC(Cl)COCc1nnc2c(n1)CCC2 → O=C(Cl)COCc1nnc2c(n1)CCC2 + [H][H]: loss of hydrogen from the alcohol, 15.5